## Computed reaction enthalpies from bond strengths (isolated molecules, 298.15 K, bond dissociation enthalpies in kJ/mol, ±2 kJ/mol)

C[Si](C)(C)C1COCC(CCCc2nnco2)C1 + [H][H] (hydrogen) -> CC1COCC([Si](C)(C)C)C1 + CCc1nnco1
Broken: C-C in C[Si](C)(C)C1COCC(CCCc2nnco2)C1 378, H-H in [H][H] (hydrogen) 435
Formed: C-H in CC1COCC([Si](C)(C)C)C1 426, C-H in CCc1nnco1 427
ΔH = 813 - 853 = -40 kJ/mol

OCCCC=NO + F (hydrogen fluoride) -> ON=CCCCF + O (water)
Broken: C-O in OCCCC=NO 403, F-H in F (hydrogen fluoride) 570
Formed: C-F in ON=CCCCF 473, O-H in O (water) 496
ΔH = 973 - 969 = 4 kJ/mol